Electron affinities of radicals (calculated, isolated molecules, 298.15 K, ±0.5 kcal/mol)

radical,anion,electron affinity (kcal/mol)
C=C[C](O)C(=O)OCN,C=C[C-](O)C(=O)OCN,33.2
C=CCOC(=O)[C](O)S,C=CCOC(=O)[C-](O)S,36.1
C=C[C](O)C(=O)OCF,C=C[C-](O)C(=O)OCF,40.4
C=CC([O])C(=O)OCN,C=CC([O-])C(=O)OCN,59.7
C=CCOC(=O)C(O)[S],C=CCOC(=O)C(O)[S-],64.2
C=CC([O])C(=O)OCF,C=CC([O-])C(=O)OCF,65.5